## Calculated isomers (gas phase, 298.15 K)

### C11H11NO3 (±0.03 eV)

isomer                           ΔH relative to the lowest isomer listed (eV)
O=C[C@@H](/C=C/c1ccncc1)CC(=O)O  0.000
CC(=O)C[C@@](O)(C#N)Oc1ccccc1    0.315
O=C[C@@H](/C=C/CC(=O)O)c1ccncc1  0.195
COC(=O)Cc1ccc(OC)c(C#N)c1        0.150

### C12H12N2 (±0.01 eV)

isomer                              ΔH relative to the lowest isomer listed (eV)
C=C(C)[C@@H]1N[C@@H]1c1ccc(C#N)cc1  0.061
C=C(C)[C@@H]1N[C@H]1c1ccc(C#N)cc1   0.000

### C12H17O2P (±0.03 eV)

isomer                           ΔH relative to the lowest isomer listed (eV)
COc1ccc(/C=C/[C@@H](O)P(C)C)cc1  2.721
CP(C)(=O)CC(=O)CCc1ccccc1        0.000
C=C[C@@H](OC/C=C/c1ccco1)P(C)C   3.953
Cc1ccc(CC(=O)[C@@H](O)P(C)C)cc1  1.568
CC(=O)O[C@@H](CP(C)C)c1ccccc1    1.190

### C6H8O2 (±0.008 eV)

isomer          ΔH relative to the lowest isomer listed (eV)
C#CC/C(O)=C\OC  0.155
C#CC/C(O)=C/OC  0.000

### C12H21ClN4SSi (±0.013 eV)

isomer                                       ΔH relative to the lowest isomer listed (eV)
C#CC[Si@@](C)([C@H](CCl)N(C)C)n1cnc(SC)c1N   0.012
C#CC[Si@@](C)([C@@H](CCl)N(C)C)n1cnc(SC)c1N  0.000

### C9H10N2O2 (±0.02 eV)

isomer                 ΔH relative to the lowest isomer listed (eV)
C=NOC(=O)Cc1ccc(N)cc1  0.393
N/C=N\OC(=O)Cc1ccccc1  0.000

### C12H12O (±0.01 eV)

isomer                          ΔH relative to the lowest isomer listed (eV)
C#C[C@@H]1C[C@@H](c2ccccc2)CO1  0.010
C#C[C@@H]1C[C@H](c2ccccc2)CO1   0.000

### C11H21BrN4O3SSi (±0.013 eV)

isomer                                                    ΔH relative to the lowest isomer listed (eV)
C[Si](C)(CO)[C@@H]1CC[C@H](NS(=O)(=O)c2cc(Br)[nH]n2)CN1   0.000
C[Si](C)(CO)[C@@H]1CC[C@@H](NS(=O)(=O)c2cc(Br)[nH]n2)CN1  0.050